**Proton affinities (computed, gas phase, 298.15 K, ±0.6 kcal/mol)**

C=Cc1cccc2ccc(C(N)=O)cc12

| ion formed | atom | proton affinity (kcal/mol) |
| --- | --- | --- |
| C=Cc1cccc2ccc(C(N)=[OH+])cc12 | O | 216.5 |

C#CCNCC#C

| ion formed | atom | proton affinity (kcal/mol) |
| --- | --- | --- |
| C#CC[NH2+]CC#C | N | 218.0 |

OCCC(Br)Cc1ccc(C(F)(F)F)cc1

| ion formed | atom | proton affinity (kcal/mol) |
| --- | --- | --- |
| [OH2+]CCC(Br)Cc1ccc(C(F)(F)F)cc1 | O | 196.3 |

O=C(Cc1nnon1)C1CCOc2nnoc2N1

| ion formed | atom | proton affinity (kcal/mol) |
| --- | --- | --- |
| O=C(Cc1nnon1)C1CCOc2n[nH+]oc2N1 | N | 209.0 |
| O=C(Cc1nnon1)C1CCOc2[nH+]noc2N1 | N | 207.8 |
| O=C(Cc1nnon1)C1CCOc2nnoc2[NH2+]1 | N | 195.7 |
| O=C(Cc1non[nH+]1)C1CCOc2nnoc2N1 | N | 189.3 |
| O=C(Cc1nno[nH+]1)C1CCOc2nnoc2N1 | N | 185.6 |
| O=C(Cc1nnon1)C1CC[OH+]c2nnoc2N1 | O | 179.1 |

CC(=O)Oc1ccc([N+](=O)[O-])cc1

| ion formed | atom | proton affinity (kcal/mol) |
| --- | --- | --- |
| CC(=[OH+])Oc1ccc([N+](=O)[O-])cc1 | O | 190.1 |

NC1CCC(C=O)NCCC1Cl

| ion formed | atom | proton affinity (kcal/mol) |
| --- | --- | --- |
| NC1CCC(C=O)[NH2+]CCC1Cl | N | 235.8 |
| [NH3+]C1CCC(C=O)NCCC1Cl | N | 229.8 |